## Effects of one substituent (computed, gas phase, 298.15 K, ±0.5 kcal/mol)

### Bond dissociation enthalpy

{"substituent": "formyl", "molecule": "[N-]=[N+]=NCC(=O)NCC=O", "product": "[CH2]N=[N+]=[N-] + O=[C]NCC=O", "bond_dissociation_enthalpy_kcal_per_mol": 79.5}
{"substituent": "H", "molecule": "CNC(=O)CN=[N+]=[N-]", "product": "CN[C]=O + [CH2]N=[N+]=[N-]", "bond_dissociation_enthalpy_kcal_per_mol": 79.2}
{"substituent": "acetoxy", "molecule": "CC(=O)OCNC(=O)CN=[N+]=[N-]", "product": "CC(=O)OCN[C]=O + [CH2]N=[N+]=[N-]", "bond_dissociation_enthalpy_kcal_per_mol": 79.2}
{"substituent": "mercapto", "molecule": "[N-]=[N+]=NCC(=O)NCS", "product": "[CH2]N=[N+]=[N-] + O=[C]NCS", "bond_dissociation_enthalpy_kcal_per_mol": 80.0}
{"substituent": "methyl", "molecule": "CCNC(=O)CN=[N+]=[N-]", "product": "CCN[C]=O + [CH2]N=[N+]=[N-]", "bond_dissociation_enthalpy_kcal_per_mol": 79.2}
{"substituent": "benzyl", "molecule": "[N-]=[N+]=NCC(=O)NCCc1ccccc1", "product": "[CH2]N=[N+]=[N-] + O=[C]NCCc1ccccc1", "bond_dissociation_enthalpy_kcal_per_mol": 79.1}
{"substituent": "vinyl", "molecule": "C=CCNC(=O)CN=[N+]=[N-]", "product": "C=CCN[C]=O + [CH2]N=[N+]=[N-]", "bond_dissociation_enthalpy_kcal_per_mol": 79.1}
{"substituent": "phenyl", "molecule": "[N-]=[N+]=NCC(=O)NCc1ccccc1", "product": "[CH2]N=[N+]=[N-] + O=[C]NCc1ccccc1", "bond_dissociation_enthalpy_kcal_per_mol": 79.4}

{"substituent": "dimethylamino", "molecule": "CN(C)c1ccc(F)o1", "product": "CN(C)c1[c]cc(F)o1 + [H]", "bond_dissociation_enthalpy_kcal_per_mol": 120.4}
{"substituent": "isopropyl", "molecule": "CC(C)c1ccc(F)o1", "product": "CC(C)c1[c]cc(F)o1 + [H]", "bond_dissociation_enthalpy_kcal_per_mol": 119.8}
{"substituent": "tert-butyl", "molecule": "CC(C)(C)c1ccc(F)o1", "product": "CC(C)(C)c1[c]cc(F)o1 + [H]", "bond_dissociation_enthalpy_kcal_per_mol": 119.7}
{"substituent": "cyclopropyl", "molecule": "Fc1ccc(C2CC2)o1", "product": "Fc1c[c]c(C2CC2)o1 + [H]", "bond_dissociation_enthalpy_kcal_per_mol": 119.8}
{"substituent": "benzyl", "molecule": "Fc1ccc(Cc2ccccc2)o1", "product": "Fc1c[c]c(Cc2ccccc2)o1 + [H]", "bond_dissociation_enthalpy_kcal_per_mol": 120.5}
{"substituent": "fluoro", "molecule": "Fc1ccc(F)o1", "product": "Fc1[c]cc(F)o1 + [H]", "bond_dissociation_enthalpy_kcal_per_mol": 122.1}
{"substituent": "acetoxy", "molecule": "CC(=O)Oc1ccc(F)o1", "product": "CC(=O)Oc1[c]cc(F)o1 + [H]", "bond_dissociation_enthalpy_kcal_per_mol": 121.2}
{"substituent": "bromo", "molecule": "Fc1ccc(Br)o1", "product": "Fc1c[c]c(Br)o1 + [H]", "bond_dissociation_enthalpy_kcal_per_mol": 121.1}
{"substituent": "methylthio", "molecule": "CSc1ccc(F)o1", "product": "CSc1[c]cc(F)o1 + [H]", "bond_dissociation_enthalpy_kcal_per_mol": 120.2}
{"substituent": "aminomethyl", "molecule": "NCc1ccc(F)o1", "product": "NCc1[c]cc(F)o1 + [H]", "bond_dissociation_enthalpy_kcal_per_mol": 119.9}
{"substituent": "vinyl", "molecule": "C=Cc1ccc(F)o1", "product": "C=Cc1[c]cc(F)o1 + [H]", "bond_dissociation_enthalpy_kcal_per_mol": 120.0}
{"substituent": "ethyl", "molecule": "CCc1ccc(F)o1", "product": "CCc1[c]cc(F)o1 + [H]", "bond_dissociation_enthalpy_kcal_per_mol": 119.8}

### Hydrogenation of the C=O bond with [H][H]

{"substituent": "H", "molecule": "C=C(C)CCC=O", "product": "C=C(C)CCCO", "reaction_enthalpy_kcal_per_mol": -17.1}
{"substituent": "cyclopropyl", "molecule": "C=C(C)CC(C=O)C1CC1", "product": "C=C(C)CC(CO)C1CC1", "reaction_enthalpy_kcal_per_mol": -17.8}
{"substituent": "trifluoromethoxy", "molecule": "C=C(C)CC(C=O)OC(F)(F)F", "product": "C=C(C)CC(CO)OC(F)(F)F", "reaction_enthalpy_kcal_per_mol": -20.3}
{"substituent": "propargyl", "molecule": "C#CCC(C=O)CC(=C)C", "product": "C#CCC(CO)CC(=C)C", "reaction_enthalpy_kcal_per_mol": -17.9}
{"substituent": "4-methylphenyl", "molecule": "C=C(C)CC(C=O)c1ccc(C)cc1", "product": "C=C(C)CC(CO)c1ccc(C)cc1", "reaction_enthalpy_kcal_per_mol": -17.3}
{"substituent": "4-pyridyl", "molecule": "C=C(C)CC(C=O)c1ccncc1", "product": "C=C(C)CC(CO)c1ccncc1", "reaction_enthalpy_kcal_per_mol": -18.2}